Relaxed molecules, computed positions (nm). Atoms in the order of the SMILES, hydrogens last

**C=C/C=C(/C(C)=O)C(=O)C(=O)OC**

Double bonds: C1=C2, C3=C4, C5=O7, C8=O9, C10=O11

atom x y z
C1 0.0847 0.2198 0.3316
C2 0.0734 0.1800 0.2041
C3 -0.0206 0.0764 0.1666
C4 -0.0411 0.0261 0.0431
C5 -0.1427 -0.0785 0.0154
C6 -0.2075 -0.1520 0.1296
O7 -0.1732 -0.1011 -0.1003
C8 0.0344 0.0735 -0.0766
O9 0.0688 0.1879 -0.0949
C10 0.0796 -0.0369 -0.1720
O11 0.1246 -0.1407 -0.1305
O12 0.0704 -0.0010 -0.2989
C13 0.1142 -0.1014 -0.3915
H14 0.0233 0.1763 0.4095
H15 0.1550 0.2964 0.3607
H16 0.1337 0.2251 0.1268
H17 -0.0787 0.0347 0.2483
H18 -0.1320 -0.1987 0.1929
H19 -0.2656 -0.0835 0.1914
H20 -0.2735 -0.2278 0.0887
H21 0.2194 -0.1236 -0.3757
H22 0.0981 -0.0590 -0.4899
H23 0.0556 -0.1920 -0.3783

**C#CCCCC=O**

Double bond: C6=O7
Triple bond: C1#C2

atom x y z
C1 0.2780 0.0268 -0.0514
C2 0.1628 0.0503 -0.0779
C3 0.0219 0.0779 -0.1057
C4 -0.0621 0.0866 0.0221
C5 -0.0602 -0.0419 0.1029
C6 -0.1354 -0.1555 0.0394
O7 -0.1993 -0.1466 -0.0627
H8 0.3801 0.0067 -0.0302
H9 -0.0181 0.0001 -0.1706
H10 0.0144 0.1720 -0.1605
H11 -0.1648 0.1100 -0.0060
H12 -0.0249 0.1683 0.0838
H13 -0.1043 -0.0271 0.2020
H14 0.0422 -0.0757 0.1213
H15 -0.1304 -0.2516 0.0936

**CC(=O)CC[SiH2]C(N)=O**

Double bonds: C2=O3, C7=O9

atom x y z
C1 -0.0023 -0.1860 -0.1871
C2 -0.0049 -0.1289 -0.0481
O3 -0.1092 -0.1104 0.0116
C4 0.1274 -0.0898 0.0125
C5 0.1128 -0.0257 0.1502
Si6 -0.0122 0.1142 0.1609
C7 -0.0575 0.1757 -0.0144
N8 -0.1849 0.2154 -0.0390
O9 0.0296 0.1814 -0.1010
H10 -0.0991 -0.2280 -0.2123
H11 0.0759 -0.2610 -0.1974
H12 0.0211 -0.1046 -0.2560
H13 0.1899 -0.1794 0.0167
H14 0.1756 -0.0215 -0.0578
H15 0.2099 0.0115 0.1830
H16 0.0817 -0.1012 0.2227
H17 0.0492 0.2305 0.2287
H18 -0.1345 0.0787 0.2355
H19 -0.2099 0.2388 -0.1337
H20 -0.2582 0.1907 0.0249

**CS(=O)(=O)CSSCCO**

Double bonds: S2=O3, S2=O4

atom x y z
C1 0.2245 -0.1956 0.0479
S2 0.0535 -0.1756 0.0850
O3 0.0012 -0.3015 0.1291
O4 0.0403 -0.0601 0.1700
C5 -0.0263 -0.1386 -0.0706
S6 0.0586 -0.0288 -0.1861
S7 0.0846 0.1486 -0.0913
C8 -0.0781 0.2296 -0.1003
C9 -0.1507 0.2270 0.0333
O10 -0.1798 0.0961 0.0764
H11 0.2359 -0.2736 -0.0269
H12 0.2699 -0.2263 0.1419
H13 0.2657 -0.1012 0.0137
H14 -0.0379 -0.2333 -0.1233
H15 -0.1239 -0.0987 -0.0424
H16 -0.1356 0.1785 -0.1773
H17 -0.0602 0.3324 -0.1321
H18 -0.0922 0.2810 0.1082
H19 -0.2459 0.2790 0.0217
H20 -0.1029 0.0606 0.1231

**CC(=O)N/C=C(\C)CO**

Double bonds: C2=O3, C5=C6

atom x y z
C1 0.0543 0.0342 -0.3484
C2 0.1122 0.0267 -0.2094
O3 0.2317 0.0228 -0.1884
N4 0.0195 0.0217 -0.1083
C5 0.0564 0.0095 0.0256
C6 -0.0281 0.0028 0.1292
C7 -0.1775 0.0060 0.1193
C8 0.0288 -0.0107 0.2671
O9 -0.0091 -0.1330 0.3297
H10 -0.0487 0.0692 -0.3495
H11 0.1161 0.1005 -0.4082
H12 0.0581 -0.0650 -0.3931
H13 -0.0778 0.0253 -0.1326
H14 0.1635 0.0067 0.0390
H15 -0.2142 0.0186 0.0176
H16 -0.2203 -0.0859 0.1594
H17 -0.2173 0.0882 0.1790
H18 0.1376 -0.0006 0.2640
H19 -0.0104 0.0673 0.3324
H20 0.0254 -0.2045 0.2758

**CC(=O)CNC(=O)[C@@H](N)N(C)C**

Double bonds: C2=O3, C6=O7

atom x y z
C1 -0.3053 -0.3171 0.0796
C2 -0.2286 -0.2004 0.0239
O3 -0.2360 -0.1665 -0.0921
C4 -0.1396 -0.1267 0.1216
N5 -0.0732 -0.0180 0.0561
C6 0.0300 0.0455 0.1142
O7 0.0690 0.0209 0.2274
C8 0.0927 0.1563 0.0286
N9 0.2236 0.1886 0.0819
N10 0.0915 0.1166 -0.1116
C11 0.1205 0.2300 -0.1979
C12 0.1849 0.0079 -0.1389
H13 -0.2357 -0.3945 0.1118
H14 -0.3716 -0.3569 0.0036
H15 -0.3625 -0.2865 0.1671
H16 -0.0673 -0.1969 0.1642
H17 -0.2006 -0.0920 0.2054
H18 -0.0902 -0.0027 -0.0423
H19 0.0241 0.2414 0.0355
H20 0.2369 0.2882 0.0900
H21 0.2318 0.1479 0.1743
H22 0.2219 0.2693 -0.1825
H23 0.1115 0.1990 -0.3019
H24 0.0485 0.3095 -0.1792
H25 0.2889 0.0384 -0.1243
H26 0.1709 -0.0251 -0.2416
H27 0.1642 -0.0763 -0.0729